Heats of reaction (calculated, gas phase, 298.15 K, ±3 kJ/mol)

reaction: type; reaction enthalpy (kJ/mol)
CC(=O)Oc1cnc(C(C)O)cn1 ⇌ C=Cc1cnc(OC(C)=O)cn1 + O: reverse of the addition of water to the C=C bond; 43.2
C=Cc1ncc(S(C)(=O)=O)nc1[N+](=O)[O-] + O ⇌ C=Cc1cnc(S(C)(=O)=O)cn1 + O[N+](=O)[O-]: reverse of the nitration of the aromatic ring with nitric acid; 94.6